Computed bond dissociation enthalpy by substituent (gas phase, 298.15 K, ±0.5 kcal/mol):

substituent: molecule, product, bond dissociation enthalpy (kcal/mol)
ethynyl: C#Cc1cscc1C(C)(C)C, C#Cc1cs[c]c1C(C)(C)C + [H], 117.1
methoxy: COc1cscc1C(C)(C)C, COc1cs[c]c1C(C)(C)C + [H], 116.8
hydroxy: CC(C)(C)c1cscc1O, CC(C)(C)c1[c]scc1O + [H], 116.9
methoxycarbonyl: COC(=O)c1cscc1C(C)(C)C, COC(=O)c1cs[c]c1C(C)(C)C + [H], 116.7
tert-butyl: CC(C)(C)c1cscc1C(C)(C)C, CC(C)(C)c1[c]scc1C(C)(C)C + [H], 114.4
acetoxy: CC(=O)Oc1cscc1C(C)(C)C, CC(=O)Oc1cs[c]c1C(C)(C)C + [H], 117.0
aminomethyl: CC(C)(C)c1cscc1CN, CC(C)(C)c1[c]scc1CN + [H], 116.2
nitro: CC(C)(C)c1cscc1[N+](=O)[O-], CC(C)(C)c1[c]scc1[N+](=O)[O-] + [H], 116.7

4-nitrophenyl: O=[N+]([O-])c1ccc(COB(O)O)cc1, O=[N+]([O-])c1ccc(CO[B]O)cc1 + [OH], 149.9
cyclopropyl: OB(O)OCC1CC1, [OH] + O[B]OCC1CC1, 148.3
4-aminophenyl: Nc1ccc(COB(O)O)cc1, Nc1ccc(CO[B]O)cc1 + [OH], 148.5
2-thienyl: OB(O)OCc1cccs1, [OH] + O[B]OCc1cccs1, 149.0
dimethylphosphino: CP(C)COB(O)O, CP(C)CO[B]O + [OH], 148.0
formyl: O=CCOB(O)O, O=CCO[B]O + [OH], 150.0
4-methoxyphenyl: COc1ccc(COB(O)O)cc1, COc1ccc(CO[B]O)cc1 + [OH], 148.9
ethyl: CCCOB(O)O, CCCO[B]O + [OH], 148.5

acetamido: CC(=O)NC1CCC=C1C(C)=O, CC(=O)NC1C[CH]C=C1C(C)=O + [H], 81.1
H: CC(=O)C1=CCCC1, CC(=O)C1=C[CH]CC1 + [H], 80.2
carbamoyl: CC(=O)C1=CCCC1C(N)=O, CC(=O)C1=C[CH]CC1C(N)=O + [H], 80.4
chloro: CC(=O)C1=CCCC1Cl, CC(=O)C1=C[CH]CC1Cl + [H], 82.4
bromo: CC(=O)C1=CCCC1Br, CC(=O)C1=C[CH]CC1Br + [H], 82.0
phenyl: CC(=O)C1=CCCC1c1ccccc1, CC(=O)C1=C[CH]CC1c1ccccc1 + [H], 80.6
isopropenyl: C=C(C)C1CCC=C1C(C)=O, C=C(C)C1C[CH]C=C1C(C)=O + [H], 81.2
4-chlorophenyl: CC(=O)C1=CCCC1c1ccc(Cl)cc1, CC(=O)C1=C[CH]CC1c1ccc(Cl)cc1 + [H], 80.7